A distorted molecule: calculated positions (bohr) and forces (hartree/bohr, ±0.00018); atoms in the order of the SMILES, hydrogens last

**FC(F)(F)C1=C[C@@H](Cl)C1**

Energy above the relaxed shape: 0.2300 hartree

atom	x (bohr)	y (bohr)	z (bohr)	Fx (hartree/bohr)	Fy (hartree/bohr)	Fz (hartree/bohr)
F1	-4.918	0.127	-2.597	0.0595	0.0355	0.0132
C2	-2.136	1.237	-2.586	-0.0740	-0.1077	0.0001
F3	-2.298	3.614	-2.732	0.0024	0.0272	0.0017
F4	-1.372	0.175	-4.713	0.0150	0.0158	-0.0044
C5	-0.767	0.050	-0.369	0.1166	0.2622	-0.3442
C6	-1.126	-1.215	1.311	-0.0727	-0.2580	0.3771
C7	1.415	-0.787	2.791	0.0142	-0.1687	-0.3839
Cl8	3.372	-4.049	3.303	-0.0249	0.0405	-0.0078
C9	2.352	0.700	-0.060	-0.0755	0.0303	0.0747
H10	-2.759	-2.420	2.256	0.0310	0.0339	-0.0299
H11	1.422	-0.266	4.298	0.0043	0.1265	0.3146
H12	2.352	2.888	0.381	0.0184	-0.0456	-0.0165
H13	3.858	-0.259	-1.133	-0.0144	0.0079	0.0053